# Electron affinities of radicals (computed, gas phase, 298.15 K, ±0.5 kcal/mol)

| radical | anion | electron affinity (kcal/mol) |
| --- | --- | --- |
| COc1cc(C[O])nc(O)n1 | COc1cc(C[O-])nc(O)n1 | 55.5 |
| COc1cc(CO)nc([O])n1 | COc1cc(CO)nc([O-])n1 | 80.3 |